# Computed tautomeric equilibria (gas phase, 298.15 K, ±1.7 to 4 kJ/mol)

tautomer A	tautomer B	ΔH (A to B) (kJ/mol)	ΔG (A to B) (kJ/mol)	B at equilibrium (%)
C=C(O)c1c(CC)cccc1C(O)=Nc1c[nH]c(OC)c1	CCc1cccc(C(=O)Nc2c[nH]c(OC)c2)c1C(C)=O	-103.0	-105.0	>99
CCc1cccc(C(O)=Nc2c[nH]c(OC)c2)c1C(C)=O	CCc1cccc(C(=O)Nc2c[nH]c(OC)c2)c1C(C)=O	-51.0	-52.5	>99
C=C(O)c1c(CC)cccc1C(=O)Nc1c[nH]c(OC)c1	CCc1cccc(C(=O)Nc2c[nH]c(OC)c2)c1C(C)=O	-49.9	-52.1	>99
COCC(N)C=C(O)O	COCC(N)CC(=O)O	-81.4	-81.1	>99